## Bond dissociation enthalpy by substituent, computed (isolated molecules, 298.15 K, ±0.5 kcal/mol)

substituent	molecule	product	bond dissociation enthalpy (kcal/mol)
methyl	CN1CCC(C=O)CC1=O	CN1CC[C](C=O)CC1=O + [H]	86.8
hydroxymethyl	O=CC1CCN(CO)C(=O)C1	O=C[C]1CCN(CO)C(=O)C1 + [H]	87.2
nitro	O=CC1CCN([N+](=O)[O-])C(=O)C1	O=C[C]1CCN([N+](=O)[O-])C(=O)C1 + [H]	88.0
chloro	O=CC1CCN(Cl)C(=O)C1	O=C[C]1CCN(Cl)C(=O)C1 + [H]	87.4
bromo	O=CC1CCN(Br)C(=O)C1	O=C[C]1CCN(Br)C(=O)C1 + [H]	87.3